Computed conformers (isolated molecules, atoms numbered as in the SMILES, hydrogens last, ±0.1 kcal/mol)

C[Si](C)(C)c1ncoc1OC(=O)c1ncccc1OCC(F)(F)F:

| conformer | shape | energy above the lowest (kcal/mol) |
| --- | --- | --- |
| 1 | C1-Si2-C5-N6 160°; O8-C9-O10-C11 -85°; C9-O10-C11-O12 4°; O10-C11-C13-N14 33°; C17-C18-O19-C20 102° | 0.00 |
| 2 | C1-Si2-C5-N6 68°; O8-C9-O10-C11 93°; C9-O10-C11-O12 -4°; O10-C11-C13-N14 -29°; C17-C18-O19-C20 -103° | 0.01 |
| 3 | C1-Si2-C5-N6 -63°; O8-C9-O10-C11 -95°; C9-O10-C11-O12 4°; O10-C11-C13-N14 -35°; C17-C18-O19-C20 -102° | 0.11 |
| 4 | C1-Si2-C5-N6 72°; O8-C9-O10-C11 91°; C9-O10-C11-O12 -3°; O10-C11-C13-N14 -39°; C17-C18-O19-C20 0° | 1.38 |
| 5 | C1-Si2-C5-N6 -158°; O8-C9-O10-C11 96°; C9-O10-C11-O12 0°; O10-C11-C13-N14 142°; C17-C18-O19-C20 -6° | 1.58 |

C[Si](C)(C)c1ncsc1CO[C@@H]1CC[C@@]2(F)CCSCC[C@@H]2OC1:

| conformer | shape | energy above the lowest (kcal/mol) |
| --- | --- | --- |
| 1 | C1-Si2-C5-N6 -161°; S8-C9-C10-O11 -114°; C9-C10-O11-C12 72°; C10-O11-C12-C13 -157° | 0.00 |
| 2 | C1-Si2-C5-N6 -31°; S8-C9-C10-O11 -120°; C9-C10-O11-C12 -174°; C10-O11-C12-C13 -72° | 0.82 |
| 3 | C1-Si2-C5-N6 119°; S8-C9-C10-O11 84°; C9-C10-O11-C12 -170°; C10-O11-C12-C13 -59° | 0.88 |
| 4 | C1-Si2-C5-N6 -4°; S8-C9-C10-O11 -41°; C9-C10-O11-C12 -92°; C10-O11-C12-C13 -168° | 1.22 |
| 5 | C1-Si2-C5-N6 124°; S8-C9-C10-O11 83°; C9-C10-O11-C12 -179°; C10-O11-C12-C13 73° | 1.54 |

C[Si](C)(C)c1ncsc1CO[C@@H]1CC[C@@]2(F)CCSCC[C@H]2OC1:

| conformer | shape | energy above the lowest (kcal/mol) |
| --- | --- | --- |
| 1 | C1-Si2-C5-N6 51°; S8-C9-C10-O11 69°; C9-C10-O11-C12 72°; C10-O11-C12-C13 -144° | 0.00 |
| 2 | C1-Si2-C5-N6 -4°; S8-C9-C10-O11 -52°; C9-C10-O11-C12 -71°; C10-O11-C12-C13 -92° | 0.93 |
| 3 | C1-Si2-C5-N6 111°; S8-C9-C10-O11 -44°; C9-C10-O11-C12 -71°; C10-O11-C12-C13 -85° | 1.02 |
| 4 | C1-Si2-C5-N6 -150°; S8-C9-C10-O11 85°; C9-C10-O11-C12 170°; C10-O11-C12-C13 -158° | 2.25 |